One bond to hydrogen stretched or pressed: computed positions (Å) and forces (eV/Å, ±0.009); atoms in the order of the SMILES, hydrogens last

molecule,bond,relaxed length (Å),length (Å),"force on H, away from its neighbour (eV/Å)",energy above the relaxed shape (eV)
C=C[C@@H](N)N/C=C/Cc1ccccc1,C7–H23,1.084,0.998,3.787,0.150

# C=C[C@@H](N)N/C=C/Cc1ccccc1

30
positions, forces
C 1.419 -0.752 -4.957 0.003 -0.011 0.007
C 1.303 -1.141 -3.689 0.024 -0.031 -0.010
C 0.444 -0.468 -2.657 -0.009 0.005 -0.007
N -0.432 0.515 -3.267 -0.001 -0.014 -0.015
N -0.200 -1.512 -1.870 -0.002 0.004 -0.016
C -0.920 -1.172 -0.732 -0.086 -0.065 0.100
C -0.891 -0.008 -0.067 -1.975 -2.782 1.117
C -1.613 0.198 1.231 -0.049 -0.063 0.029
C -0.672 0.519 2.370 -0.005 0.004 -0.032
C -0.756 1.730 3.052 -0.037 0.007 -0.007
C 0.126 2.030 4.085 0.008 0.035 0.019
C 1.108 1.118 4.449 0.006 -0.022 0.010
C 1.201 -0.096 3.774 0.000 -0.015 -0.010
C 0.321 -0.389 2.741 0.022 -0.022 -0.002
H 0.896 0.118 -5.327 0.003 -0.003 -0.002
H 2.059 -1.291 -5.641 -0.011 0.013 0.010
H 1.854 -2.002 -3.328 -0.009 0.025 -0.005
H 1.095 0.069 -1.962 -0.003 0.008 0.007
H -1.030 0.923 -2.561 -0.013 0.016 0.011
H -1.037 0.060 -3.942 0.012 0.004 0.016
H -0.635 -2.229 -2.430 0.004 0.001 0.001
H -1.528 -1.983 -0.347 0.011 -0.009 -0.019
H -0.333 0.754 -0.391 2.110 2.891 -1.236
H -2.184 -0.702 1.470 -0.006 0.004 0.016
H -2.334 1.014 1.141 -0.005 0.010 0.002
H -1.522 2.444 2.773 0.014 -0.007 0.000
H 0.048 2.977 4.601 -0.001 -0.006 0.002
H 1.796 1.349 5.250 0.003 0.005 0.005
H 1.963 -0.812 4.051 -0.005 0.005 0.000
H 0.407 -1.327 2.206 -0.003 0.018 0.007